Geometry and vibrations, computed (isolated molecules, Å, at the energy minimum)

C[S@](=O)[C@@H]1CC[C@H]1c1ccc(C(F)(F)F)cc1, C12H13F3OS:

30
C[S@](=O)[C@@H]1CC[C@H]1c1ccc(C(F)(F)F)cc1 C12H13F3OS
H 0.39 -2.24 -3.50
H -0.99 -1.85 0.12
C -0.99 -0.88 0.60
C -1.00 1.61 1.84
C 1.10 -0.92 -1.82
H 2.98 -0.85 0.36
C -0.52 0.24 -0.10
F -0.91 0.35 4.80
H -1.46 0.05 -3.23
H -1.81 -1.63 2.43
H 0.84 -0.58 -3.95
C -1.91 0.61 3.94
C 0.42 -1.21 -3.17
H 0.33 1.08 -1.88
C -0.01 0.11 -1.50
C -0.87 -0.59 -2.58
C 3.01 0.08 -0.21
F -2.89 -0.26 4.23
C -0.54 1.48 0.53
F -2.35 1.83 4.23
C -1.46 0.49 2.52
H -1.02 2.58 2.32
S 2.79 -0.29 -1.95
O 2.68 1.02 -2.65
H 2.24 0.76 0.12
H 1.11 -1.78 -1.15
H -0.18 2.35 -0.00
C -1.45 -0.76 1.90
H -1.51 -1.35 -2.14
H 3.99 0.54 -0.11

Vibrational wavenumbers, cm⁻¹: 2, 31, 42, 46, 92, 112, 146, 176, 193, 214, 215, 265, 282, 312, 374, 399, 411, 424, 446, 482, 509, 545, 585, 611, 643, 654, 700, 718, 754, 775, 803, 853, 858, 877, 931, 946, 947, 958, 978, 992, 995, 1011, 1036, 1087, 1095, 1100, 1107, 1131, 1176, 1186, 1206, 1208, 1223, 1240, 1247, 1263, 1271, 1306, 1324, 1333, 1341, 1360, 1396, 1452, 1454, 1473, 1486, 1507, 1560, 1627, 1668, 3044, 3064, 3070, 3075, 3078, 3130, 3145, 3149, 3159, 3176, 3181, 3209, 3212
Zero-point energy: 144.2 kcal/mol
Entropy at 298.15 K (vibrations below 60 cm^-1 counted as 60): 537.5 J/(mol K)
Rotational constants (GHz): 0.978, 0.184, 0.172

COCNc1c(C)c(/C(S)=N/O)c(Cl)c2snnc12, C10H11ClN4O2S2:

30
COCNc1c(C)c(/C(S)=N/O)c(Cl)c2snnc12 C10H11ClN4O2S2
H 3.06 -0.47 1.38
H -1.07 -0.73 -2.84
N -3.45 0.35 -1.76
H 3.29 -2.69 3.05
Cl -2.68 3.11 0.27
C -2.41 1.07 -1.94
C 0.69 0.04 -0.01
C -0.42 1.91 1.11
C 2.52 -1.32 0.95
H 0.68 -0.81 -2.66
S -0.19 2.87 2.50
N 1.72 -0.88 -0.15
O 1.71 -1.91 1.94
H -0.36 -1.92 -1.76
C -1.42 1.95 0.14
H -5.08 -0.10 -2.52
H 1.49 -1.62 -0.79
H 3.24 -2.04 0.56
O -4.37 0.47 -2.81
H 1.72 -2.49 3.87
C 2.41 -2.04 3.16
N 1.52 1.10 2.09
C -0.26 -0.89 -2.13
H 2.72 -1.06 3.53
C -0.32 0.09 -0.99
H -3.22 1.89 -3.94
C 0.62 0.97 1.04
N 1.24 2.02 2.91
S -2.07 2.12 -3.30
C -1.36 1.03 -0.89

Vibrational wavenumbers, cm⁻¹: 29, 37, 48, 57, 86, 95, 119, 140, 160, 176, 192, 203, 208, 221, 248, 281, 299, 310, 328, 340, 346, 365, 390, 395, 411, 451, 507, 542, 557, 560, 584, 607, 624, 649, 671, 728, 736, 772, 794, 888, 920, 975, 986, 993, 1007, 1055, 1061, 1091, 1130, 1166, 1192, 1208, 1239, 1266, 1300, 1318, 1329, 1369, 1395, 1421, 1426, 1439, 1463, 1483, 1495, 1502, 1503, 1516, 1526, 1552, 1600, 1632, 1657, 2711, 3001, 3021, 3025, 3066, 3079, 3105, 3148, 3156, 3626, 3841
Zero-point energy: 133.2 kcal/mol
Entropy at 298.15 K (vibrations below 60 cm^-1 counted as 60): 598.5 J/(mol K)
Rotational constants (GHz): 0.446, 0.205, 0.156

COCNc1c(C)c(/C(S)=N\O)c(Cl)c2snnc12, C10H11ClN4O2S2:

30
COCNc1c(C)c(/C(S)=N\O)c(Cl)c2snnc12 C10H11ClN4O2S2
O -1.67 0.50 2.82
C -2.08 -1.40 0.03
N -0.50 -0.23 -3.00
N -1.58 -0.82 3.31
N 1.68 0.15 -1.19
H 1.69 0.16 -2.20
C -1.29 -1.63 2.37
N -1.56 -0.47 -3.66
O 1.22 2.48 -0.79
C -1.83 -1.06 -1.30
C -1.05 -1.24 0.95
S -2.81 -1.11 -2.69
H 2.04 3.18 -2.56
H 1.21 -1.46 2.35
H 3.07 1.66 -1.16
C 1.31 -0.66 1.61
C 0.45 -0.36 -0.74
C 1.07 2.91 -2.13
C 2.13 1.42 -0.65
H 0.60 2.15 -2.75
H 0.43 3.79 -2.11
C -0.59 -0.54 -1.66
Cl -3.63 -1.99 0.49
C 0.22 -0.74 0.58
H 2.30 1.33 0.41
S -1.09 -3.33 2.73
H 2.28 -0.75 1.14
H 1.27 0.29 2.15
H -1.92 0.99 3.61
H -1.39 -3.20 4.03

Vibrational wavenumbers, cm⁻¹: 24, 32, 51, 54, 83, 111, 129, 136, 157, 165, 181, 188, 207, 222, 238, 265, 289, 317, 336, 354, 374, 390, 394, 427, 435, 455, 482, 529, 545, 558, 570, 582, 663, 686, 720, 764, 786, 800, 817, 901, 908, 946, 965, 975, 1017, 1052, 1062, 1085, 1115, 1176, 1177, 1188, 1233, 1267, 1293, 1334, 1346, 1367, 1377, 1414, 1419, 1422, 1466, 1480, 1494, 1505, 1506, 1515, 1521, 1530, 1595, 1642, 1665, 2696, 3001, 3032, 3038, 3072, 3110, 3134, 3148, 3163, 3550, 3835
Zero-point energy: 133.3 kcal/mol
Entropy at 298.15 K (vibrations below 60 cm^-1 counted as 60): 596.4 J/(mol K)
Rotational constants (GHz): 0.376, 0.251, 0.178